Molecules relaxed and distorted: computed positions (Å); atoms in the order of the SMILES, hydrogens last

# CC#CCC(=O)C(=O)CC

1.18 eV higher:
| atom | x (Å) | y (Å) | z (Å) |
| --- | --- | --- | --- |
| C1 | 0.74 | -1.21 | -4.58 |
| C2 | 0.86 | -0.66 | -3.23 |
| C3 | 0.96 | -0.21 | -2.12 |
| C4 | 1.06 | 0.33 | -0.78 |
| C5 | -0.11 | -0.03 | 0.11 |
| O6 | -1.06 | -0.69 | -0.23 |
| C7 | -0.04 | 0.53 | 1.54 |
| O8 | 0.79 | 1.13 | 1.82 |
| C9 | -1.19 | 0.19 | 2.45 |
| C10 | -1.02 | 0.78 | 3.84 |
| H11 | 1.56 | -1.89 | -4.79 |
| H12 | 0.75 | -0.42 | -5.32 |
| H13 | -0.19 | -1.76 | -4.69 |
| H14 | 1.97 | -0.02 | -0.27 |
| H15 | 1.15 | 1.42 | -0.79 |
| H16 | -2.11 | 0.54 | 1.97 |
| H17 | -1.28 | -0.89 | 2.47 |
| H18 | -0.94 | 1.87 | 3.79 |
| H19 | -1.88 | 0.53 | 4.46 |
| H20 | -0.12 | 0.41 | 4.32 |

Relaxed:
| atom | x (Å) | y (Å) | z (Å) |
| --- | --- | --- | --- |
| C1 | 0.74 | -1.21 | -4.58 |
| C2 | 0.86 | -0.66 | -3.23 |
| C3 | 0.96 | -0.21 | -2.12 |
| C4 | 1.06 | 0.33 | -0.78 |
| C5 | -0.11 | -0.03 | 0.11 |
| O6 | -1.06 | -0.69 | -0.23 |
| C7 | -0.04 | 0.53 | 1.54 |
| O8 | 0.91 | 1.21 | 1.86 |
| C9 | -1.19 | 0.19 | 2.45 |
| C10 | -1.02 | 0.78 | 3.84 |
| H11 | 1.56 | -1.89 | -4.79 |
| H12 | 0.75 | -0.42 | -5.32 |
| H13 | -0.19 | -1.76 | -4.69 |
| H14 | 1.97 | -0.02 | -0.27 |
| H15 | 1.15 | 1.42 | -0.79 |
| H16 | -2.11 | 0.54 | 1.97 |
| H17 | -1.28 | -0.89 | 2.47 |
| H18 | -0.94 | 1.87 | 3.79 |
| H19 | -1.88 | 0.53 | 4.46 |
| H20 | -0.12 | 0.41 | 4.32 |

# CS(=O)(=O)[C@@H]1C=C1CC(=O)O

Relaxed:
| atom | x (Å) | y (Å) | z (Å) |
| --- | --- | --- | --- |
| C1 | 1.71 | 0.56 | -2.74 |
| S2 | 0.46 | -0.40 | -1.94 |
| O3 | -0.48 | -0.82 | -2.94 |
| O4 | 1.11 | -1.37 | -1.11 |
| C5 | -0.38 | 0.75 | -0.87 |
| C6 | 0.31 | 1.28 | 0.34 |
| C7 | -0.52 | 0.32 | 0.55 |
| C8 | -1.19 | -0.67 | 1.41 |
| C9 | -0.84 | -0.50 | 2.87 |
| O10 | -0.12 | 0.35 | 3.32 |
| O11 | -1.44 | -1.44 | 3.61 |
| H12 | 1.24 | 1.37 | -3.29 |
| H13 | 2.40 | 0.94 | -1.99 |
| H14 | 2.22 | -0.11 | -3.43 |
| H15 | -1.16 | 1.29 | -1.40 |
| H16 | 1.03 | 2.00 | 0.70 |
| H17 | -2.27 | -0.61 | 1.30 |
| H18 | -0.91 | -1.67 | 1.09 |
| H19 | -1.17 | -1.28 | 4.52 |

2.00 eV higher:
| atom | x (Å) | y (Å) | z (Å) |
| --- | --- | --- | --- |
| C1 | 1.77 | 0.54 | -2.71 |
| S2 | 0.40 | -0.42 | -1.94 |
| O3 | -0.53 | -0.84 | -2.96 |
| O4 | 1.10 | -1.40 | -1.07 |
| C5 | -0.40 | 0.80 | -0.85 |
| C6 | 0.27 | 1.30 | 0.35 |
| C7 | -0.51 | 0.36 | 0.48 |
| C8 | -1.27 | -0.61 | 1.45 |
| C9 | -0.78 | -0.46 | 2.85 |
| O10 | -0.14 | 0.32 | 3.39 |
| O11 | -1.43 | -1.45 | 3.52 |
| H12 | 1.26 | 1.35 | -3.28 |
| H13 | 2.42 | 0.98 | -1.93 |
| H14 | 2.26 | -0.13 | -3.41 |
| H15 | -1.13 | 1.26 | -1.45 |
| H16 | 1.06 | 1.95 | 0.67 |
| H17 | -2.32 | -0.58 | 1.27 |
| H18 | -0.89 | -1.74 | 1.11 |
| H19 | -1.17 | -1.30 | 4.64 |